# Enthalpies of homolysis (calculated, gas phase, 298.15 K, some bonds left out, machine-learned potential, ±0.6 kcal/mol)

## CC(=O)NCNc1cccc(S(C)(=O)=O)c1

| bond | radicals formed | enthalpy of homolysis (kcal/mol) |
| --- | --- | --- |
| C-S | CC(=O)NCNc1cccc([S](=O)=O)c1 + [CH3] | 71.9 |
| C-N | [CH2]NC(C)=O + CS(=O)(=O)c1cccc([NH])c1 | 73.5 |
| C-S | CC(=O)NCNc1c[c]ccc1 + C[S](=O)=O | 84.5 |
| C-C | [CH3] + CS(=O)(=O)c1cccc(NCN[C]=O)c1 | 89.9 |
| C-N | CC([NH])=O + [CH2]Nc1cccc(S(C)(=O)=O)c1 | 91.7 |
| N-H | CC(=O)NC[N]c1cccc(S(C)(=O)=O)c1 + [H] | 93.3 |
| C-H | CC(=O)N[CH]Nc1cccc(S(C)(=O)=O)c1 + [H] | 95.0 |
| C-H | [CH2]C(=O)NCNc1cccc(S(C)(=O)=O)c1 + [H] | 98.4 |
| C-N | C[C]=O + CS(=O)(=O)c1cccc(NC[NH])c1 | 99.2 |
| C-H | [CH2]S(=O)(=O)c1cccc(NCNC(C)=O)c1 + [H] | 104.3 |
| C-N | CC(=O)NC[NH] + CS(=O)(=O)c1c[c]ccc1 | 104.7 |
| N-H | CC(=O)[N]CNc1cccc(S(C)(=O)=O)c1 + [H] | 108.6 |
| C-H | CC(=O)NCNc1c[c]cc(S(C)(=O)=O)c1 + [H] | 112.9 |
| C-H | CC(=O)NCNc1[c]c(S(C)(=O)=O)ccc1 + [H] | 113.0 |
| C-H | CC(=O)NCNc1[c]ccc(S(C)(=O)=O)c1 + [H] | 113.3 |
| C-H | CC(=O)NCNc1cc[c]c(S(C)(=O)=O)c1 + [H] | 115.5 |

## CC(=O)NCNc1cccc(S)c1

| bond | radicals formed | enthalpy of homolysis (kcal/mol) |
| --- | --- | --- |
| C-N | [CH2]NC(C)=O + [NH]c1cccc(S)c1 | 71.1 |
| S-H | CC(=O)NCNc1cccc([S])c1 + [H] | 79.9 |
| C-S | CC(=O)NCNc1c[c]ccc1 + [SH] | 87.9 |
| C-C | [CH3] + O=[C]NCNc1cccc(S)c1 | 89.4 |
| C-N | CC([NH])=O + [CH2]Nc1cccc(S)c1 | 90.6 |
| C-H | CC(=O)N[CH]Nc1cccc(S)c1 + [H] | 93.9 |
| C-H | [CH2]C(=O)NCNc1cccc(S)c1 + [H] | 98.4 |
| C-N | C[C]=O + [NH]CNc1cccc(S)c1 | 98.5 |
| C-N | CC(=O)NC[NH] + Sc1c[c]ccc1 | 102.8 |
| N-H | CC(=O)[N]CNc1cccc(S)c1 + [H] | 108.0 |
| C-H | CC(=O)NCNc1[c]c(S)ccc1 + [H] | 112.3 |
| C-H | CC(=O)NCNc1c[c]cc(S)c1 + [H] | 112.4 |
| C-H | CC(=O)NCNc1cc[c]c(S)c1 + [H] | 114.0 |
| C-H | CC(=O)NCNc1[c]ccc(S)c1 + [H] | 114.1 |